**Proton affinities of C=CC(C)CCCN, calculated (isolated molecules, 298.15 K, from a machine-learned potential, ±1.9 kJ/mol)**

| ion formed | atom | proton affinity (kJ/mol) |
| --- | --- | --- |
| C=CC(C)CCC[NH3+] | N | 945.0 |